## Conformers of CS[C@@H]1C(=O)NC(=O)[C@@H]1C(F)(F)F (computed, gas phase, atoms numbered as in the SMILES, hydrogens last, ±0.4 kJ/mol)

{"conformer": "1", "shape": "C1-S2-C3-C4 -71°; C7-C9-C10-F11 68°", "relative_energy_kj_per_mol": 0.00}
{"conformer": "2", "shape": "C1-S2-C3-C4 45°; C7-C9-C10-F11 -174°", "relative_energy_kj_per_mol": 3.31}
{"conformer": "3", "shape": "C1-S2-C3-C4 -72°; C7-C9-C10-F11 57°", "relative_energy_kj_per_mol": 6.00}
{"conformer": "4", "shape": "C1-S2-C3-C4 -162°; C7-C9-C10-F11 174°", "relative_energy_kj_per_mol": 9.00}
{"conformer": "5", "shape": "C1-S2-C3-C4 -138°; C7-C9-C10-F11 -50°", "relative_energy_kj_per_mol": 11.10}